# Reaction energies (computed, gas phase, 298.15 K, ±4 kJ/mol)

reaction	type	reaction enthalpy (kJ/mol)
CC(=O)OCC(CC=O)Oc1ccccc1Cl + hydrogen chloride (Cl) -> CC(=O)OCC(CC=O)Oc1ccccc1 + chlorine (ClCl)	reverse of the chlorination of the aromatic ring	119
Cc1cc(Cl)cc(OCC(N)=O)c1 + hydrogen chloride (Cl) -> Cc1cccc(OCC(N)=O)c1 + chlorine (ClCl)	reverse of the chlorination of the aromatic ring	123